# Conformers, calculated (isolated molecules, atoms numbered as in the SMILES, hydrogens last, from a machine-learned potential, ±0.1 kcal/mol)

## CS(=O)(=O)[C@@H]1CC[C@@H](Cl)CC1

{"conformer": "1", "shape": "C1-S2-C5-C6 -63°; S2 on C5 equatorial; Cl9 on C8 equatorial", "energy_above_the_lowest_kcal_per_mol": 0.00}
{"conformer": "2", "shape": "C1-S2-C5-C6 64°; S2 on C5 equatorial; Cl9 on C8 equatorial", "energy_above_the_lowest_kcal_per_mol": 0.47}
{"conformer": "3", "shape": "C1-S2-C5-C6 -170°; S2 on C5 axial; Cl9 on C8 axial", "energy_above_the_lowest_kcal_per_mol": 0.49}
{"conformer": "4", "shape": "C1-S2-C5-C6 79°; S2 on C5 axial; Cl9 on C8 axial", "energy_above_the_lowest_kcal_per_mol": 3.97}
{"conformer": "5", "shape": "C1-S2-C5-C6 -59°", "energy_above_the_lowest_kcal_per_mol": 5.02}

## CS(=O)(=O)[C@@H]1CC[C@H](F)CC1

{"conformer": "1", "shape": "C1-S2-C5-C6 64°; S2 on C5 equatorial; F9 on C8 axial", "energy_above_the_lowest_kcal_per_mol": 0.00}
{"conformer": "2", "shape": "C1-S2-C5-C6 -176°; S2 on C5 equatorial; F9 on C8 axial", "energy_above_the_lowest_kcal_per_mol": 0.61}
{"conformer": "3", "shape": "C1-S2-C5-C6 -180°", "energy_above_the_lowest_kcal_per_mol": 5.35}
{"conformer": "4", "shape": "C1-S2-C5-C6 -68°", "energy_above_the_lowest_kcal_per_mol": 5.77}
{"conformer": "5", "shape": "C1-S2-C5-C6 59°", "energy_above_the_lowest_kcal_per_mol": 6.06}

## C[S@](=O)[C@@H]1CC[C@@H](C#N)CC1

{"conformer": "1", "shape": "C1-S2-C4-C5 -174°; S2 on C4 equatorial; C8 on C7 equatorial", "energy_above_the_lowest_kcal_per_mol": 0.00}
{"conformer": "2", "shape": "C1-S2-C4-C5 61°; S2 on C4 equatorial; C8 on C7 equatorial", "energy_above_the_lowest_kcal_per_mol": 0.96}
{"conformer": "3", "shape": "C1-S2-C4-C5 -177°", "energy_above_the_lowest_kcal_per_mol": 4.05}
{"conformer": "4", "shape": "C1-S2-C4-C5 -177°", "energy_above_the_lowest_kcal_per_mol": 4.22}
{"conformer": "5", "shape": "C1-S2-C4-C5 -166°", "energy_above_the_lowest_kcal_per_mol": 4.76}

## C[S@](=O)[C@@H]1CC[C@H](C(=O)O)CC1

{"conformer": "1", "shape": "C1-S2-C4-C5 62°; C6-C7-C8-O9 -124°; C7-C8-O10-H22 179°; S2 on C4 equatorial; C8 on C7 axial", "energy_above_the_lowest_kcal_per_mol": 0.00}
{"conformer": "2", "shape": "C1-S2-C4-C5 -69°; C6-C7-C8-O9 -133°; C7-C8-O10-H22 178°; S2 on C4 equatorial; C8 on C7 axial", "energy_above_the_lowest_kcal_per_mol": 0.10}
{"conformer": "3", "shape": "C1-S2-C4-C5 -178°; C6-C7-C8-O9 -139°; C7-C8-O10-H22 179°; S2 on C4 equatorial; C8 on C7 axial", "energy_above_the_lowest_kcal_per_mol": 0.36}
{"conformer": "4", "shape": "C1-S2-C4-C5 -66°; C6-C7-C8-O9 -12°; C7-C8-O10-H22 177°", "energy_above_the_lowest_kcal_per_mol": 3.42}
{"conformer": "5", "shape": "C1-S2-C4-C5 -179°; C6-C7-C8-O9 -118°; C7-C8-O10-H22 -178°", "energy_above_the_lowest_kcal_per_mol": 3.87}

## C[S@](=O)[C@@H]1CC[C@@H](C(=O)O)CC1

{"conformer": "1", "shape": "C1-S2-C4-C5 -73°; C6-C7-C8-O9 15°; C7-C8-O10-H22 -178°; S2 on C4 equatorial; C8 on C7 equatorial", "energy_above_the_lowest_kcal_per_mol": 0.00}
{"conformer": "2", "shape": "C1-S2-C4-C5 -73°; C6-C7-C8-O9 -119°; C7-C8-O10-H22 180°; S2 on C4 equatorial; C8 on C7 equatorial", "energy_above_the_lowest_kcal_per_mol": 0.81}
{"conformer": "3", "shape": "C1-S2-C4-C5 62°; C6-C7-C8-O9 108°; C7-C8-O10-H22 178°; S2 on C4 equatorial; C8 on C7 equatorial", "energy_above_the_lowest_kcal_per_mol": 0.83}
{"conformer": "4", "shape": "C1-S2-C4-C5 -80°; C6-C7-C8-O9 -3°; C7-C8-O10-H22 178°; S2 on C4 axial; C8 on C7 axial", "energy_above_the_lowest_kcal_per_mol": 0.84}
{"conformer": "5", "shape": "C1-S2-C4-C5 -72°; C6-C7-C8-O9 -52°; C7-C8-O10-H22 180°; S2 on C4 equatorial; C8 on C7 equatorial", "energy_above_the_lowest_kcal_per_mol": 1.21}

## C[S@](=O)[C@@H]1CC[C@H](C2CCC2)CC1

{"conformer": "1", "shape": "C1-S2-C4-C5 -162°; C6-C7-C8-C9 171°; S2 on C4 axial; C8 on C7 equatorial", "energy_above_the_lowest_kcal_per_mol": 0.00}
{"conformer": "2", "shape": "C1-S2-C4-C5 -77°; C6-C7-C8-C9 -67°; S2 on C4 axial; C8 on C7 equatorial", "energy_above_the_lowest_kcal_per_mol": 0.22}
{"conformer": "3", "shape": "C1-S2-C4-C5 -67°; C6-C7-C8-C9 67°", "energy_above_the_lowest_kcal_per_mol": 2.78}
{"conformer": "4", "shape": "C1-S2-C4-C5 -178°; C6-C7-C8-C9 63°", "energy_above_the_lowest_kcal_per_mol": 2.97}
{"conformer": "5", "shape": "C1-S2-C4-C5 58°; C6-C7-C8-C9 50°; S2 on C4 axial; C8 on C7 equatorial", "energy_above_the_lowest_kcal_per_mol": 4.02}